# Calculated reaction enthalpies from bond strengths (gas phase, 298.15 K, bond dissociation enthalpies in kcal/mol, ±0.5 kcal/mol)

COC(=O)CC(C)(C)CO + hydrogen chloride, Cl → COC(=O)CC(C)(C)Cl + methanol, CO; broken C-C in COC(=O)CC(C)(C)CO 86.3, Cl-H in hydrogen chloride, Cl 103.0; formed C-Cl in COC(=O)CC(C)(C)Cl 84.1, C-H in methanol, CO 96.0; ΔH 189.3 - 180.1 = 9.2 kcal/mol